**Reaction energies (calculated, isolated molecules, 298.15 K, machine-learned potential, ±0.04 eV)**

| reaction | ΔH (eV) | Gibbs energy of reaction (eV) |
| --- | --- | --- |
| O=[N+]([O-])c1ccc(C2NC2B(O)O)cc1Cl + Cl (hydrogen chloride) → O=[N+]([O-])c1ccc(C2NC2B(O)O)cc1 + ClCl (chlorine) | 0.962 | 0.948 |
| O=[N+]([O-])c1ccc(C2NC2(Cl)B(O)O)cc1 + Cl (hydrogen chloride) → O=[N+]([O-])c1ccc(C2NC2B(O)O)cc1 + ClCl (chlorine) | 1.355 | 1.328 |
| Nc1ccc(C2NC2B(O)O)cc1 + 2 O (water) → O=[N+]([O-])c1ccc(C2NC2B(O)O)cc1 + 3 [H][H] (hydrogen) | 4.744 | 4.613 |
| O=[N+]([O-])c1ccc(C2NC2B(O)O)c(Cl)c1 + Cl (hydrogen chloride) → O=[N+]([O-])c1ccc(C2NC2B(O)O)cc1 + ClCl (chlorine) | 1.224 | 1.203 |